Conformers (computed, gas phase, atoms numbered as in the SMILES, hydrogens last, machine-learned potential, ±0.004 eV):

O=C(OCNc1c(O)nc(F)nc1Cl)[C@H]1CCNc2ccncc21

| conformer | shape | energy above the lowest (eV) |
| --- | --- | --- |
| 1 | O1-C2-O3-C4 -3°; C2-O3-C4-N5 -81°; O3-C4-N5-C6 -63°; C4-N5-C6-C7 113°; C6-C7-O8-H28 -163°; hydrogen bond O8-H···N22 2.16 Å | 0.000 |
| 2 | O1-C2-O3-C4 -7°; C2-O3-C4-N5 -72°; O3-C4-N5-C6 -50°; C4-N5-C6-C7 -73°; C6-C7-O8-H28 -13° | 0.076 |
| 3 | O1-C2-O3-C4 -1°; C2-O3-C4-N5 -73°; O3-C4-N5-C6 -58°; C4-N5-C6-C7 114°; C6-C7-O8-H28 177° | 0.187 |
| 4 | O1-C2-O3-C4 -1°; C2-O3-C4-N5 -74°; O3-C4-N5-C6 158°; C4-N5-C6-C7 -79°; C6-C7-O8-H28 0°; hydrogen bond O8-H···O1 1.78 Å | 0.217 |

CC(=O)OCNc1cccc(N)c1

| conformer | shape | energy above the lowest (eV) |
| --- | --- | --- |
| 1 | C1-C2-O4-C5 178°; C2-O4-C5-N6 -69°; O4-C5-N6-C7 -64°; C5-N6-C7-C8 171°; C10-C11-N12-H23 155° | 0.000 |
| 2 | C1-C2-O4-C5 178°; C2-O4-C5-N6 -69°; O4-C5-N6-C7 -65°; C5-N6-C7-C8 -12°; C10-C11-N12-H23 -157° | 0.001 |
| 3 | C1-C2-O4-C5 179°; C2-O4-C5-N6 -70°; O4-C5-N6-C7 -65°; C5-N6-C7-C8 173°; C10-C11-N12-H23 -27° | 0.015 |
| 4 | C1-C2-O4-C5 177°; C2-O4-C5-N6 -119°; O4-C5-N6-C7 68°; C5-N6-C7-C8 -161°; C10-C11-N12-H23 158° | 0.050 |
| 5 | C1-C2-O4-C5 -178°; C2-O4-C5-N6 167°; O4-C5-N6-C7 -67°; C5-N6-C7-C8 169°; C10-C11-N12-H23 25° | 0.092 |

C=C/C=C(/C(=O)C1CCC1)c1cccs1

| conformer | shape | energy above the lowest (eV) |
| --- | --- | --- |
| 1 | C1-C2-C3-C4 180°; C3-C4-C5-O6 -3°; C4-C5-C7-C8 -179°; C3-C4-C11-C12 -80° | 0.000 |
| 2 | C1-C2-C3-C4 -179°; C3-C4-C5-O6 5°; C4-C5-C7-C8 -85°; C3-C4-C11-C12 -95° | 0.001 |
| 3 | C1-C2-C3-C4 178°; C3-C4-C5-O6 -11°; C4-C5-C7-C8 -154°; C3-C4-C11-C12 -65° | 0.013 |
| 4 | C1-C2-C3-C4 179°; C3-C4-C5-O6 -5°; C4-C5-C7-C8 -179°; C3-C4-C11-C12 -84° | 0.016 |
| 5 | C1-C2-C3-C4 -177°; C3-C4-C5-O6 170°; C4-C5-C7-C8 80°; C3-C4-C11-C12 -133° | 0.039 |

C=C/C=C(\C(=O)C1CCC1)c1cccs1

| conformer | shape | energy above the lowest (eV) |
| --- | --- | --- |
| 1 | C1-C2-C3-C4 179°; C3-C4-C5-O6 47°; C4-C5-C7-C8 -122°; C3-C4-C11-C12 -152° | 0.000 |
| 2 | C1-C2-C3-C4 -179°; C3-C4-C5-O6 -44°; C4-C5-C7-C8 -165°; C3-C4-C11-C12 144° | 0.006 |
| 3 | C1-C2-C3-C4 -179°; C3-C4-C5-O6 -36°; C4-C5-C7-C8 -163°; C3-C4-C11-C12 -48° | 0.036 |
| 4 | C1-C2-C3-C4 178°; C3-C4-C5-O6 112°; C4-C5-C7-C8 -180°; C3-C4-C11-C12 -166° | 0.037 |
| 5 | C1-C2-C3-C4 180°; C3-C4-C5-O6 -41°; C4-C5-C7-C8 -142°; C3-C4-C11-C12 150° | 0.045 |